# Effects of one substituent (calculated, gas phase, 298.15 K, machine-learned potential, ±2 kJ/mol)

## Addition of hydrogen cyanide to the carbonyl group with C#N

| substituent | molecule | product | reaction enthalpy (kJ/mol) |
| --- | --- | --- | --- |
| 4-fluorophenyl | C=CCC(CC=O)c1ccc(F)cc1 | C=CCC(CC(O)C#N)c1ccc(F)cc1 | -55.8 |
| allyl | C=CCC(CC=C)CC=O | C=CCC(CC=C)CC(O)C#N | -53.9 |
| cyclobutyl | C=CCC(CC=O)C1CCC1 | C=CCC(CC(O)C#N)C1CCC1 | -53.5 |
| H | C=CCCCC=O | C=CCCCC(O)C#N | -53.3 |
| methyl | C=CCC(C)CC=O | C=CCC(C)CC(O)C#N | -51.2 |
| dihydroxyboryl | C=CCC(CC=O)B(O)O | C=CCC(CC(O)C#N)B(O)O | -48.7 |

## Bond dissociation enthalpy

| substituent | molecule | product | bond dissociation enthalpy (kJ/mol) |
| --- | --- | --- | --- |
| methylthio | CSCCCCCNC(C)=O | [CH2]CSC + [CH2]CCNC(C)=O | 369.6 |
| H | CCCCCNC(C)=O | [CH2]C + [CH2]CCNC(C)=O | 369.7 |
| ethyl | CCCCCCCNC(C)=O | [CH2]CCC + [CH2]CCNC(C)=O | 371.1 |
| tert-butyl | CC(=O)NCCCCCC(C)(C)C | [CH2]CCNC(C)=O + [CH2]CC(C)(C)C | 371.5 |
| mercapto | CC(=O)NCCCCCS | [CH2]CCNC(C)=O + [CH2]CS | 372.4 |
| amino | CC(=O)NCCCCCN | [CH2]CCNC(C)=O + [CH2]CN | 372.9 |
| methylsulfonyl | CC(=O)NCCCCCS(C)(=O)=O | [CH2]CCNC(C)=O + [CH2]CS(C)(=O)=O | 376.2 |
| hydroxymethyl | CC(=O)NCCCCCCO | [CH2]CCNC(C)=O + [CH2]CCO | 378.3 |
| aminomethyl | CC(=O)NCCCCCCN | [CH2]CCNC(C)=O + [CH2]CCN | 381.2 |
| hydroxy | CC(=O)NCCCCCO | [CH2]CCNC(C)=O + [CH2]CO | 382.1 |
| cyano | CC(=O)NCCCCCC#N | [CH2]CCNC(C)=O + [CH2]CC#N | 386.2 |
| carbamoyl | CC(=O)NCCCCCC(N)=O | [CH2]CCNC(C)=O + [CH2]CC(N)=O | 390.0 |

| substituent | molecule | product | bond dissociation enthalpy (kJ/mol) |
| --- | --- | --- | --- |
| dimethylamino | CN(C)c1ccc2cc[nH]c2c1 | CN(C)c1[c]cc2cc[nH]c2c1 + [H] | 466.4 |
| cyclopropyl | c1cc2ccc(C3CC3)cc2[nH]1 | [c]1cc2cc[nH]c2cc1C1CC1 + [H] | 470.1 |
| vinyl | C=Cc1ccc2cc[nH]c2c1 | C=Cc1[c]cc2cc[nH]c2c1 + [H] | 470.5 |
| methylthio | CSc1ccc2cc[nH]c2c1 | CSc1[c]cc2cc[nH]c2c1 + [H] | 470.9 |
| phenyl | c1ccc(-c2ccc3cc[nH]c3c2)cc1 | [c]1cc2cc[nH]c2cc1-c1ccccc1 + [H] | 472.0 |
| methyl | Cc1ccc2cc[nH]c2c1 | Cc1[c]cc2cc[nH]c2c1 + [H] | 472.1 |
| benzyl | c1ccc(Cc2ccc3cc[nH]c3c2)cc1 | [c]1cc2cc[nH]c2cc1Cc1ccccc1 + [H] | 473.4 |
| acetamido | CC(=O)Nc1ccc2cc[nH]c2c1 | CC(=O)Nc1[c]cc2cc[nH]c2c1 + [H] | 473.5 |
| trifluoromethyl | FC(F)(F)c1ccc2cc[nH]c2c1 | FC(F)(F)c1[c]cc2cc[nH]c2c1 + [H] | 478.0 |
| methylsulfonyl | CS(=O)(=O)c1ccc2cc[nH]c2c1 | CS(=O)(=O)c1[c]cc2cc[nH]c2c1 + [H] | 479.5 |
| chloro | Clc1ccc2cc[nH]c2c1 | Clc1[c]cc2cc[nH]c2c1 + [H] | 480.0 |
| cyano | N#Cc1ccc2cc[nH]c2c1 | N#Cc1[c]cc2cc[nH]c2c1 + [H] | 480.3 |